# Calculated conformers (isolated molecules, atoms numbered as in the SMILES, hydrogens last, from a machine-learned potential, ±0.1 kcal/mol)

## NC[C@@H]1S[C@@H]2OCN[C@@H]3CCC[C@@]32SC[C@H]1/C=N\O

conformer: shape | ΔE (kcal/mol)
1: H20-N1-C2-C3 -57°; N1-C2-C3-S4 61°; C15-C16-C17-N18 -134°; C17-N18-O19-H40 180° | 0.00
2: H20-N1-C2-C3 -56°; N1-C2-C3-S4 64°; C15-C16-C17-N18 -127°; C17-N18-O19-H40 -180°; S4 on C5 equatorial; C10 on C9 equatorial; C12 on C13 axial; S14 on C13 equatorial | 0.86
3: H20-N1-C2-C3 -63°; N1-C2-C3-S4 180°; C15-C16-C17-N18 -112°; C17-N18-O19-H40 179°; hydrogen bond N1-H···O19 2.26 Å | 1.23
4: H20-N1-C2-C3 176°; N1-C2-C3-S4 72°; C15-C16-C17-N18 61°; C17-N18-O19-H40 -180°; S4 on C5 equatorial; C10 on C9 equatorial; C12 on C13 axial; S14 on C13 equatorial | 1.35
5: H20-N1-C2-C3 -64°; N1-C2-C3-S4 -66°; C15-C16-C17-N18 -124°; C17-N18-O19-H40 180°; S4 on C5 equatorial; C10 on C9 equatorial; C12 on C13 axial; S14 on C13 equatorial | 1.54

## NC[C@@H]1SC[C@@H]([C@@H](/C=N/O)Nc2cc3ncnnc3cn2)S1

1: H23-N1-C2-C3 -75°; N1-C2-C3-S4 -179°; C5-C6-C7-C8 179°; C6-C7-C8-N9 116°; C8-N9-O10-H33 -178° | 0.00
2: H23-N1-C2-C3 -169°; N1-C2-C3-S4 -63°; C5-C6-C7-C8 60°; C6-C7-C8-N9 104°; C8-N9-O10-H33 -179° | 1.56
3: H23-N1-C2-C3 55°; N1-C2-C3-S4 -62°; C5-C6-C7-C8 52°; C6-C7-C8-N9 -112°; C8-N9-O10-H33 179° | 1.90
4: H23-N1-C2-C3 62°; N1-C2-C3-S4 -60°; C5-C6-C7-C8 55°; C6-C7-C8-N9 106°; C8-N9-O10-H33 -175° | 2.28
5: H23-N1-C2-C3 59°; N1-C2-C3-S4 -56°; C5-C6-C7-C8 73°; C6-C7-C8-N9 126°; C8-N9-O10-H33 180° | 2.64

## NC[C@@H]1SC[C@H]([C@@H](/C=N/O)Nc2cc3ncnnc3cn2)S1

1: H23-N1-C2-C3 69°; N1-C2-C3-S4 -65°; C5-C6-C7-C8 -56°; C6-C7-C8-N9 121°; C8-N9-O10-H33 -179° | 0.00
2: H23-N1-C2-C3 171°; N1-C2-C3-S4 -179°; C5-C6-C7-C8 176°; C6-C7-C8-N9 122°; C8-N9-O10-H33 180° | 0.44
3: H23-N1-C2-C3 68°; N1-C2-C3-S4 62°; C5-C6-C7-C8 176°; C6-C7-C8-N9 123°; C8-N9-O10-H33 180° | 0.48
4: H23-N1-C2-C3 56°; N1-C2-C3-S4 56°; C5-C6-C7-C8 170°; C6-C7-C8-N9 -3°; C8-N9-O10-H33 -179° | 0.75
5: H23-N1-C2-C3 69°; N1-C2-C3-S4 -65°; C5-C6-C7-C8 172°; C6-C7-C8-N9 -109°; C8-N9-O10-H33 178° | 0.96

## NC[C@@H]1SC[C@@H](C(F)(F)F)CC[C@@H]2CC[C@@H]21

1: H17-N1-C2-C3 65°; N1-C2-C3-S4 -66°; C5-C6-C7-F8 67° | 0.00
2: H17-N1-C2-C3 -63°; N1-C2-C3-S4 56°; C5-C6-C7-F8 67° | 1.23
3: H17-N1-C2-C3 -82°; N1-C2-C3-S4 -177°; C5-C6-C7-F8 -173° | 1.26
4: H17-N1-C2-C3 77°; N1-C2-C3-S4 60°; C5-C6-C7-F8 -174° | 2.23
5: H17-N1-C2-C3 55°; N1-C2-C3-S4 -64°; C5-C6-C7-F8 -56° | 3.02